Bond dissociation enthalpies, calculated (isolated molecules, 298.15 K, from a machine-learned potential, ±2 kJ/mol):

CC(=O)NC1CCO1:

bond: radicals formed, bond dissociation enthalpy (kJ/mol)
N-H: CC(=O)[N]C1CCO1 + [H], 448
C-H: CC(=O)NC1[CH]CO1 + [H], 429
C-H: [CH2]C(=O)NC1CCO1 + [H], 412
C-N: CC([NH])=O + [CH]1CCO1, 408
C-H: CC(=O)NC1C[CH]O1 + [H], 402
C-H: CC(=O)N[C]1CCO1 + [H], 397
C-N: C[C]=O + [NH]C1CCO1, 397
C-C: [CH3] + O=[C]NC1CCO1, 370

CC#CC=CC=NO:

C-C: [C]#CC + [CH]=CC=NO, 584
C-C: [CH3] + [C]#CC=CC=NO, 513
C-C: [CH]=CC#CC + [CH]=NO, 479
C-H: CC#CC=[C]C=NO + [H], 446
C-H: CC#C[C]=CC=NO + [H], 425
C-H: CC#CC=C[C]=NO + [H], 421
C-H: [CH2]C#CC=CC=NO + [H], 364
O-H: CC#CC=CC=N[O] + [H], 351
N-O: CC#CC=CC=[N] + [OH], 265

N=Cc1ccc(C(F)(F)F)cc1:

C-F: N=Cc1ccc([C](F)F)cc1 + [F], 491
C-H: N=Cc1c[c]c(C(F)(F)F)cc1 + [H], 477
C-H: N=Cc1[c]cc(C(F)(F)F)cc1 + [H], 475
C-C: N=Cc1cc[c]cc1 + F[C](F)F, 461
C-C: [CH]=N + FC(F)(F)c1cc[c]cc1, 438
C-H: N=[C]c1ccc(C(F)(F)F)cc1 + [H], 407
N-H: [N]=Cc1ccc(C(F)(F)F)cc1 + [H], 385

O=[N+]([O-])c1cccc(C=CCC2CC2)c1:

C-C: O=[N+]([O-])c1c[c]ccc1 + [CH]=CCC1CC1, 493
C-H: O=[N+]([O-])c1[c]ccc(C=CCC2CC2)c1 + [H], 485
C-H: O=[N+]([O-])c1[c]c(C=CCC2CC2)ccc1 + [H], 480
C-H: O=[N+]([O-])c1c[c]cc(C=CCC2CC2)c1 + [H], 474
C-H: O=[N+]([O-])c1cc[c]c(C=CCC2CC2)c1 + [H], 471
C-H: O=[N+]([O-])c1cccc(C=CCC2[CH]C2)c1 + [H], 455
C-H: O=[N+]([O-])c1cccc(C=[C]CC2CC2)c1 + [H], 452
C-H: O=[N+]([O-])c1cccc(C=CC[C]2CC2)c1 + [H], 446
C-H: O=[N+]([O-])c1cccc([C]=CCC2CC2)c1 + [H], 437
C-C: [CH]=Cc1cccc([N+](=O)[O-])c1 + [CH2]C1CC1, 413
C-C: [CH2]C=Cc1cccc([N+](=O)[O-])c1 + [CH]1CC1, 335
C-H: O=[N+]([O-])c1cccc(C=C[CH]C2CC2)c1 + [H], 332
C-N: O=[N+][O-] + [c]1cccc(C=CCC2CC2)c1, 309